Bond strengths of CN(C)c1cscc1N, calculated (gas phase, 298.15 K, machine-learned potential, ±2 kJ/mol):

| bond | radicals formed | bond dissociation enthalpy (kJ/mol) |
| --- | --- | --- |
| C-N | [CH3] + C[N]c1cscc1N | 273.1 |
| N-H | CN(C)c1cscc1[NH] + [H] | 368.1 |
| C-H | [CH2]N(C)c1cscc1N + [H] | 388.6 |
| C-N | C[N]C + Nc1[c]csc1 | 410.9 |
| C-N | CN(C)c1[c]csc1 + [NH2] | 437.3 |
| C-H | CN(C)c1[c]scc1N + [H] | 492.7 |
| C-H | CN(C)c1cs[c]c1N + [H] | 493.4 |